Molecules relaxed and distorted, calculated positions (Å). Atoms in the order of the SMILES, hydrogens last

**O=C(O)CCC(=O)C(=O)CCF**

4.967 eV higher:
atom x y z
O1 2.815 0.233 -0.586
C2 2.872 -0.755 -0.374
O3 4.009 -1.583 0.135
C4 1.771 -1.860 -0.776
C5 0.452 -1.114 -1.075
C6 -0.004 -0.299 0.065
O7 0.348 -0.434 1.272
C8 -1.279 0.483 -0.151
O9 -1.737 0.625 -1.417
C10 -1.685 1.361 1.052
C11 -3.089 1.861 0.863
F12 -4.054 0.988 0.815
H13 4.736 -0.887 0.206
H14 1.625 -2.400 0.114
H15 2.064 -2.460 -1.508
H16 -0.271 -1.770 -1.409
H17 0.684 -0.445 -1.907
H18 -1.571 0.882 1.909
H19 -1.006 2.216 1.189
H20 -3.491 2.784 1.469
H21 -3.138 2.446 -0.238

Relaxed:
atom x y z
O1 2.845 0.337 -0.573
C2 2.889 -0.852 -0.397
O3 3.974 -1.478 0.093
C4 1.784 -1.822 -0.712
C5 0.499 -1.100 -1.057
C6 -0.056 -0.359 0.129
O7 0.367 -0.478 1.256
C8 -1.243 0.575 -0.143
O9 -1.718 0.624 -1.253
C10 -1.729 1.404 1.018
C11 -3.104 1.969 0.779
F12 -4.032 0.939 0.841
H13 4.635 -0.793 0.256
H14 1.656 -2.480 0.146
H15 2.117 -2.440 -1.545
H16 -0.268 -1.796 -1.401
H17 0.643 -0.387 -1.868
H18 -1.702 0.808 1.929
H19 -1.007 2.213 1.163
H20 -3.367 2.696 1.545
H21 -3.183 2.422 -0.207

**C#CC/C=C/C=C/C=C/c1ccco1**

Relaxed:
atom x y z
C1 5.602 1.660 -3.252
C2 4.411 1.749 -3.411
C3 2.959 1.857 -3.571
C4 2.237 1.751 -2.259
C5 1.315 0.816 -1.995
C6 0.615 0.708 -0.734
C7 -0.299 -0.249 -0.467
C8 -0.991 -0.361 0.792
C9 -1.891 -1.328 1.057
C10 -2.596 -1.472 2.302
C11 -3.518 -2.385 2.728
C12 -3.863 -2.023 4.066
C13 -3.128 -0.921 4.354
O14 -2.351 -0.569 3.295
H15 6.652 1.576 -3.118
H16 2.735 2.815 -4.045
H17 2.609 1.078 -4.248
H18 2.501 2.476 -1.497
H19 1.069 0.084 -2.758
H20 0.850 1.440 0.031
H21 -0.532 -0.983 -1.232
H22 -0.764 0.373 1.556
H23 -2.127 -2.069 0.303
H24 -3.895 -3.212 2.152
H25 -4.560 -2.513 4.721
H26 -3.046 -0.296 5.223

1.406 eV higher:
atom x y z
C1 5.567 1.659 -3.198
C2 4.413 1.762 -3.356
C3 2.966 1.883 -3.585
C4 2.174 1.744 -2.242
C5 1.328 0.808 -2.058
C6 0.587 0.746 -0.730
C7 -0.288 -0.247 -0.396
C8 -0.998 -0.348 0.826
C9 -1.847 -1.379 0.994
C10 -2.529 -1.485 2.337
C11 -3.483 -2.355 2.697
C12 -3.908 -2.013 4.043
C13 -3.191 -0.934 4.419
O14 -2.432 -0.543 3.268
H15 6.645 1.557 -3.131
H16 2.676 2.808 -4.053
H17 2.600 1.042 -4.331
H18 2.480 2.471 -1.489
H19 1.229 0.049 -2.764
H20 0.873 1.459 0.107
H21 -0.509 -0.979 -1.206
H22 -0.807 0.374 1.571
H23 -2.068 -2.076 0.255
H24 -3.893 -3.126 2.174
H25 -4.589 -2.437 4.672
H26 -3.015 -0.279 5.275